Calculated positions (Å) and forces (kcal/mol/Å, ±0.2), distorted molecules. Atoms in the order of the SMILES, hydrogens last

## CCCSCC1CCC1

Energy above the relaxed shape: 106.5 kcal/mol

25
positions, forces
C -3.028 0.766 -1.749 211.6 72.4 -50.6
C -2.192 1.013 -0.511 -50.5 124.8 18.9
C -1.956 -0.179 0.211 -83.5 -12.7 170.4
S -1.134 -1.453 -0.399 53.6 -110.1 -63.4
C 0.473 -0.764 -0.923 -48.7 104.4 19.8
C 1.076 -0.082 0.346 35.7 -41.6 -4.0
C 1.748 -1.227 1.374 -127.2 88.5 88.9
C 2.896 -0.291 1.485 71.7 -28.3 -4.0
C 2.593 0.257 0.087 24.8 73.5 0.9
H -2.398 0.067 -2.306 -16.3 -2.9 -11.9
H -3.168 1.657 -2.327 4.1 12.9 -9.1
H -3.868 0.442 -1.549 -185.2 -83.7 49.1
H -1.195 1.542 -0.646 -31.9 -8.2 -7.6
H -2.903 1.791 0.231 51.3 -46.1 -42.5
H -1.609 0.025 1.283 4.1 7.4 -29.5
H -2.990 -0.703 0.654 47.3 25.4 -39.8
H 0.207 0.121 -1.706 22.5 -51.7 30.0
H 1.210 -1.459 -1.273 -5.3 -12.5 -9.6
H 0.484 0.783 0.964 33.2 -53.2 -41.4
H 0.920 -1.381 2.355 65.1 -0.5 -60.2
H 2.082 -2.094 0.957 1.8 -57.0 -32.5
H 3.894 -0.730 1.769 -14.5 -5.4 -24.8
H 2.941 0.451 2.209 -28.3 39.0 30.3
H 2.786 1.396 0.029 -2.8 -38.4 -3.9
H 3.189 -0.200 -0.778 -32.8 4.3 26.2

## N#CC[C@H](Cl)CC[C@@H]1CO1

Energy above the relaxed shape: 196.5 kcal/mol

20
positions, forces
N -0.396 -2.614 2.586 58.3 107.7 -252.6
C -0.139 -2.094 1.316 -107.2 -128.6 275.6
C -0.303 -1.725 -0.152 176.9 -243.6 111.2
C 0.975 -1.166 -0.192 82.4 63.4 -239.1
Cl 2.330 -2.278 -0.263 3.6 -16.7 6.6
C 1.328 -0.037 0.522 -59.3 96.3 172.5
C 0.179 1.078 0.763 -113.9 -344.5 -175.2
C -0.200 1.619 -0.535 -5.1 6.6 -86.9
C -1.582 1.890 -0.981 -64.3 106.4 3.6
O -1.005 0.768 -1.388 4.0 -71.7 -18.1
H -0.210 -2.806 -0.512 -21.3 40.2 -14.3
H -1.056 -1.231 -0.209 -202.4 135.7 -38.7
H 1.012 -0.649 -1.459 -0.2 -34.6 68.8
H 1.563 -0.274 1.590 -4.0 -12.3 -9.3
H 2.109 0.580 0.361 70.7 25.6 -46.7
H -0.826 0.582 1.170 51.2 24.3 -10.4
H 0.321 1.833 1.152 88.0 285.1 198.4
H 0.559 1.995 -1.297 -10.8 2.8 42.6
H -2.540 1.916 -0.331 42.9 -14.9 -12.3
H -1.743 2.700 -1.784 10.5 -27.2 24.3

## O=C(CC1CCC1)OP(=O)(O)O

Energy above the relaxed shape: 139.7 kcal/mol

23
positions, forces
O -1.577 -0.494 -0.567 -17.3 16.1 25.2
C -0.432 -0.502 -0.894 66.1 -25.4 21.1
C 0.867 -0.244 -0.071 -99.9 -124.6 91.4
C 0.387 0.243 1.301 144.0 18.7 -23.0
C -0.064 1.584 1.423 -109.0 170.4 -34.9
C 0.796 2.017 2.634 -147.4 -358.8 -39.5
C 1.578 0.736 2.260 67.1 49.1 -73.1
O -0.027 -0.978 -2.067 1.5 -5.3 -21.7
P -1.089 -1.566 -3.124 112.0 28.8 -136.7
O -0.401 -1.615 -4.458 -39.2 12.0 57.9
O -1.464 -2.926 -2.674 -141.7 168.8 144.5
O -2.302 -0.699 -2.945 28.2 -72.2 -328.5
H 1.470 0.338 -0.569 71.1 78.6 -54.9
H 1.458 -1.288 0.090 -37.3 50.3 -15.7
H -0.062 -0.439 1.881 -56.9 -59.2 32.9
H -1.264 1.754 1.423 59.3 -8.8 9.7
H 0.223 2.429 0.653 -4.7 -54.8 8.3
H 1.026 2.824 2.873 107.7 296.2 57.1
H 0.177 1.704 3.498 4.0 -0.6 1.5
H 2.503 1.048 1.617 -37.8 -6.3 8.8
H 2.121 0.152 2.927 -0.4 -32.2 42.3
H -1.164 -3.638 -2.937 110.5 -241.8 -98.3
H -2.469 -0.471 -2.197 -79.9 100.9 325.3

## C=C/C=C(/C=O)C(C)=O

Energy above the relaxed shape: 77.9 kcal/mol

17
positions, forces
C -1.935 2.399 1.053 62.2 -85.4 -56.4
C -1.247 1.103 0.755 -104.6 86.2 129.7
C -0.429 0.919 -0.389 -78.9 169.3 39.7
C 0.202 -0.133 -0.632 41.5 -168.3 38.9
C 0.963 -0.094 -1.745 119.8 -75.4 -132.1
O 1.679 -0.989 -2.312 -43.6 26.4 51.0
C 0.187 -1.428 0.225 -78.6 -1.7 58.7
C 1.356 -2.310 0.454 101.9 154.5 -154.7
O -0.848 -1.767 0.882 54.0 32.3 -51.6
H -1.786 3.237 0.373 -2.2 -3.8 0.6
H -2.653 2.542 1.835 2.3 -6.6 10.8
H -1.496 0.394 1.754 27.5 27.7 -82.9
H -0.294 1.896 -1.034 -7.3 -50.1 25.4
H 1.025 0.780 -2.314 -11.1 48.4 -10.7
H 1.235 -2.780 1.260 -23.7 -97.8 137.1
H 1.507 -2.810 -0.494 5.7 -16.6 3.7
H 2.408 -1.624 0.560 -64.9 -39.3 -7.3

## CC#CCC(=O)/N=C/CO

Energy above the relaxed shape: 76.1 kcal/mol

19
positions, forces
C -1.901 1.865 -2.142 146.5 4.2 41.7
C -1.332 1.748 -0.650 -68.9 28.8 -190.9
C -1.017 1.454 0.422 21.4 -26.2 87.9
C -0.599 1.108 1.716 12.9 64.0 107.1
C -0.107 -0.248 1.919 2.3 -133.8 106.8
O -0.478 -1.079 2.904 33.5 102.8 -112.2
N 0.974 -0.646 1.079 -11.1 41.9 18.6
C 0.807 -1.679 0.408 -31.4 -57.1 -50.9
C 1.791 -2.174 -0.690 30.1 73.9 114.7
O 2.902 -1.218 -0.643 43.3 -217.2 -192.9
H -2.835 2.331 -2.080 -39.2 -10.1 -14.5
H -1.179 2.591 -2.659 -26.8 -6.8 19.7
H -1.454 0.956 -2.669 -52.0 13.8 14.3
H 0.352 1.843 1.974 -50.6 -41.4 -7.4
H -1.415 1.282 2.598 41.9 -5.0 -52.5
H -0.122 -2.305 0.500 15.3 12.3 0.7
H 1.266 -2.281 -1.573 -12.4 -1.3 -46.6
H 2.112 -3.080 -0.234 12.8 -27.1 -9.8
H 2.694 -0.624 -0.106 -67.7 184.3 166.0

## N#Cc1ccc([C@H](O)[C@@H](O)C[SiH3])cc1

Energy above the relaxed shape: 11.6 kcal/mol

27
positions, forces
N -3.569 1.226 4.488 63.9 -1.6 -67.0
C -2.750 1.193 3.613 -67.8 1.9 68.4
C -1.797 1.120 2.554 8.7 -3.9 -13.0
C -2.095 1.601 1.276 19.4 -7.7 24.0
C -1.146 1.546 0.273 -42.4 12.8 -12.5
C 0.048 0.972 0.499 80.7 -26.0 -3.8
C 1.088 0.865 -0.633 -33.4 -8.1 -17.1
O 1.063 1.995 -1.509 14.6 28.2 29.4
C 0.775 -0.293 -1.603 5.3 -23.6 20.9
O 1.747 -0.329 -2.638 -14.0 18.5 -0.8
C 0.843 -1.676 -0.931 -15.0 20.8 26.5
Si 0.685 -3.082 -2.133 8.2 -15.0 0.0
C 0.407 0.452 1.757 -92.4 37.5 -11.6
C -0.556 0.530 2.771 26.1 -4.1 -1.4
H -3.032 2.032 1.162 -33.9 16.8 -13.3
H -1.371 1.912 -0.716 -1.2 3.4 -0.7
H 2.070 0.671 -0.249 14.5 3.5 8.6
H 1.386 2.772 -0.987 -10.8 -22.8 -19.9
H -0.260 -0.162 -1.943 4.5 4.8 -10.8
H 1.759 0.573 -2.997 3.4 -8.7 0.1
H 1.752 -1.738 -0.324 4.2 -3.3 -6.3
H 0.032 -1.725 -0.162 7.8 -2.0 -15.2
H 1.969 -3.297 -2.865 -9.3 0.5 2.5
H -0.427 -2.808 -3.065 0.9 0.1 -0.7
H 0.364 -4.334 -1.363 2.0 8.3 -5.8
H 1.302 0.006 1.915 59.1 -27.0 10.6
H -0.286 0.160 3.740 -3.0 -3.2 9.0